Geometry, computed (isolated molecules, Å, at the energy minimum)

OCC[C@@]1(C(F)(F)F)CC[C@@H]2NC[C@@H]3OCC[C@H]3[C@H]2C1, C14H22F3NO2:

42
OCC[C@@]1(C(F)(F)F)CC[C@@H]2NC[C@@H]3OCC[C@H]3[C@H]2C1 C14H22F3NO2
O -0.5932 -1.8075 3.6638
H -0.9886 1.3409 0.0310
H 1.5790 -1.2063 0.3930
F -1.8317 1.6743 -2.1889
F -1.3292 -0.3188 -2.8050
H 1.9518 -2.2274 -1.8116
C 1.0753 -1.6076 -1.6220
C 0.7324 -1.6488 -0.1469
C 0.0313 -1.6838 2.3993
H 1.5005 -3.2632 2.2537
H -1.0079 0.0200 4.5519
C -0.5060 -0.7693 0.1089
H 1.5459 -0.1004 -3.1139
O 1.1838 4.5928 -1.3960
H -1.8063 -1.8600 1.4188
H -1.2705 -1.0764 -0.6081
C 1.0743 2.2722 -1.7197
H -0.9723 0.8972 2.3819
C -1.4468 -0.6631 3.8230
C 0.2496 3.5225 -1.4789
C -1.0405 -1.0833 1.5136
C 0.3574 0.9121 -1.6176
H 0.6643 0.9899 0.4951
C -0.1447 0.6837 -0.1760
H 2.3285 0.1179 -1.5680
H -0.3210 3.4412 -0.5499
H 0.6960 5.4160 -1.3523
F -0.4462 1.3595 -3.8065
C -1.5886 -0.0005 2.4366
H 0.8729 -0.9801 2.4809
C 0.5172 -3.0188 1.8500
H 1.5537 2.3585 -2.6951
H -2.6172 0.2812 2.2187
N 0.5878 -3.0042 0.3742
H -0.1762 -3.7961 2.1704
C -0.8122 0.9019 -2.6002
H -0.2567 -3.4120 -0.0080
H 1.8720 2.2644 -0.9753
H 0.2509 -2.0222 -2.2038
H -2.3989 -1.0205 4.2116
H -0.4530 3.6907 -2.2959
C 1.3832 -0.1667 -2.0369

Rotational constants (GHz): 0.540, 0.216, 0.189

OCC[C@@]1(C(F)(F)F)CC[C@H]2NC[C@@H]3OCC[C@@H]3[C@@H]2C1, C14H22F3NO2:

42
OCC[C@@]1(C(F)(F)F)CC[C@H]2NC[C@@H]3OCC[C@@H]3[C@@H]2C1 C14H22F3NO2
H 1.0369 -0.1941 -1.8754
H -1.0165 0.1975 -3.1364
H -1.9229 -0.3988 2.5654
C 0.2977 0.4458 0.0367
H 1.4756 1.0522 1.7203
C 0.3108 0.5337 -1.4911
H 2.3634 3.1509 -1.8665
H 0.0691 2.5429 -1.6918
H 0.6227 -1.6683 0.1392
C -2.6498 -0.5211 0.5294
O 3.5631 2.1925 0.4171
C -1.4955 -1.3576 -0.0483
C 2.0681 2.1741 -1.4860
C -1.4902 -1.2162 -1.5830
F -0.8301 -3.6280 -0.3273
H 4.2216 0.8854 1.8652
H 1.7057 3.0464 0.4539
C 2.1898 2.1590 0.0383
C -1.7153 -2.8276 0.2834
H 2.8910 -0.4615 -0.5100
H 4.8923 0.6274 0.2470
N 0.7388 1.8374 -1.9813
H -4.0378 0.4443 3.2308
C 3.9872 0.8778 0.7983
O -3.7698 0.5109 2.3134
C 2.8244 -0.0647 0.5035
C -0.1170 -0.9477 0.4979
F -1.5970 -3.0744 1.5992
C 1.6282 0.8766 0.6505
H -2.4807 -1.4544 -1.9729
F -2.9337 -3.2498 -0.0812
H 2.7945 -0.9044 1.1950
H -1.7812 0.9291 -1.7404
H -2.4818 0.5210 0.2628
H -0.4523 1.1695 0.3801
H 2.7718 1.4473 -1.8985
H -3.5786 -0.8162 0.0402
C -2.8646 -0.5510 2.0315
C -1.0554 0.1709 -2.0476
H -3.2835 -1.5058 2.3498
H -0.7964 -1.9491 -1.9988
H -0.1023 -1.0018 1.5875

Rotational constants (GHz): 0.549, 0.200, 0.195

OCC[C@@]1(C(F)(F)F)CCC[C@@H]2CCCC[C@H]21, C13H21F3O:

38
OCC[C@@]1(C(F)(F)F)CCC[C@@H]2CCCC[C@H]21 C13H21F3O
H -0.1056 -3.7829 -0.2866
C 0.2381 -3.0737 -1.0409
H -0.0216 -1.0601 -1.6117
C -0.2851 0.4790 0.6089
C 0.3500 1.3780 -0.4674
H 2.1739 -1.9713 0.5597
H -1.9167 4.0002 -0.1647
H -1.3679 -1.7283 -0.7264
F -1.5231 -2.1500 1.6735
H 2.2774 1.9183 -1.2525
H 0.0033 1.0376 -1.4504
H 2.2226 1.7600 0.4956
C -0.1114 2.8240 -0.2936
H 2.1406 -0.5452 -1.4998
C -0.2812 -1.6777 -0.7534
H 1.3307 -3.0913 -1.0537
O -0.2738 -3.4209 -2.3235
F 0.4647 -2.9104 1.9183
H -2.0033 2.6618 -1.2983
H -1.9387 2.4208 1.7401
C -0.2374 -1.7758 1.7466
H 0.0604 0.8676 1.5741
H -2.1866 0.2570 -0.3879
F -0.1020 -1.0788 2.8839
H 0.3425 3.4380 -1.0747
C 2.3847 -0.1167 -0.5246
C 1.7768 -0.9590 0.5867
H 0.2703 3.1980 0.6629
H -2.2718 0.0036 1.3446
H -3.3354 2.1312 0.7177
H 3.4719 -0.1371 -0.4389
C 0.2366 -0.9874 0.5211
H 2.0690 -0.5337 1.5512
C -2.2468 2.0688 0.7510
C 1.8722 1.3111 -0.4404
H -0.0402 -4.3320 -2.5047
C -1.6264 2.9593 -0.3151
C -1.8111 0.6182 0.5737

Rotational constants (GHz): 0.601, 0.368, 0.327

OCC[C@@]1(C(F)(F)F)CCC[C@H]2CCCC[C@H]21, C13H21F3O:

38
OCC[C@@]1(C(F)(F)F)CCC[C@H]2CCCC[C@H]21 C13H21F3O
H 0.6529 -1.3547 -0.2640
H 1.4464 -1.9469 4.2888
C -0.9497 1.3566 -1.6875
C -0.9293 -0.3354 0.7941
H 0.6163 0.2521 -3.6256
C -2.1675 1.3359 -0.7732
C -1.7854 0.9407 0.6508
H -1.2537 1.5740 -2.7137
H -0.1979 -2.4496 2.8014
H 1.1853 -1.7644 1.9432
C 0.2471 -0.3390 -0.2261
H 0.1447 0.5301 2.4307
H -2.6339 2.3219 -0.7446
H -1.2001 1.7526 1.0892
F -2.5173 -1.5545 -0.5573
H -2.9109 0.6481 -1.1729
H 2.9696 -0.5029 -0.7930
C 0.4100 -1.5519 2.6846
H -0.9244 -0.7440 -1.9837
H -0.2817 2.1659 -1.3834
C 2.1182 0.8754 -2.1976
O 0.9986 -1.1813 3.9271
C 0.9655 -0.0223 -2.6276
H 1.7739 0.2794 1.1865
H 1.8104 1.9236 -2.2267
C 1.4046 0.5735 0.2049
H 1.0610 1.6071 0.2992
C -1.8127 -1.5686 0.5829
H 1.3300 -1.0521 -2.6927
F -2.7132 -1.7049 1.5693
H 3.3650 1.1729 -0.4547
C -0.4412 -0.3706 2.2573
C -0.2151 0.0176 -1.6554
H -1.3039 -0.3047 2.9199
H 2.9505 0.7748 -2.8956
H -2.6769 0.8391 1.2725
C 2.5624 0.5134 -0.7880
F -1.0975 -2.7067 0.5608

Rotational constants (GHz): 0.603, 0.416, 0.316

OCCC1(/C=N\O)CCCC1, C8H15NO2:

26
OCCC1(/C=N\O)CCCC1 C8H15NO2
N -1.6277 -0.8214 -2.0194
H 3.4478 0.0668 0.1786
C -0.6496 -1.1612 -1.2740
C 0.1461 -0.4005 -0.2478
C 2.4120 0.0700 0.5118
C -1.9837 -0.3376 1.2751
H 2.4208 -0.1434 1.5800
C 0.4391 1.0783 -0.5757
H -2.7419 0.6055 -2.4569
H 1.6229 -1.9678 0.2136
H -2.3813 1.0873 0.0474
H 1.4397 1.9110 1.1654
H -0.3824 1.7443 -0.3392
H 0.0340 0.0740 1.8510
H -2.2799 -0.5420 2.3034
C 1.7051 1.4162 0.2323
H 0.6375 1.1612 -1.6454
H -0.3013 -1.6103 1.4803
C -0.4860 -0.5827 1.1505
O -2.0257 0.5207 -1.8233
H 1.9253 -1.0577 -1.2662
H 2.3435 2.1045 -0.3182
H -0.3827 -2.2026 -1.4281
H -2.5321 -1.0340 0.6333
O -2.3771 0.9951 1.0050
C 1.5778 -0.9739 -0.2334

Rotational constants (GHz): 1.510, 0.907, 0.781